Conformers of CS[C@]1(NO)CC[C@H](F)CC[C@H]1[P@@](C)CCNc1ccccc1 (computed, isolated molecules, atoms numbered as in the SMILES, hydrogens last, from a machine-learned potential, ±0.4 kJ/mol)

{"conformer": "1", "shape": "C1-S2-C3-N4 65°; S2-C3-N4-O5 43°; C3-N4-O5-H28 -34°; C11-C12-P13-C14 -53°; C12-P13-C15-C16 -34°", "delta_e_kj_per_mol": 0.0}
{"conformer": "2", "shape": "C1-S2-C3-N4 62°; S2-C3-N4-O5 171°; C3-N4-O5-H28 125°; C11-C12-P13-C14 -75°; C12-P13-C15-C16 173°", "delta_e_kj_per_mol": 3.9}
{"conformer": "3", "shape": "C1-S2-C3-N4 -83°; S2-C3-N4-O5 48°; C3-N4-O5-H28 130°; C11-C12-P13-C14 -62°; C12-P13-C15-C16 156°", "delta_e_kj_per_mol": 5.5}
{"conformer": "4", "shape": "C1-S2-C3-N4 169°; S2-C3-N4-O5 -68°; C3-N4-O5-H28 -152°; C11-C12-P13-C14 -79°; C12-P13-C15-C16 75°", "delta_e_kj_per_mol": 5.8}
{"conformer": "5", "shape": "C1-S2-C3-N4 -81°; S2-C3-N4-O5 60°; C3-N4-O5-H28 105°; C11-C12-P13-C14 -30°; C12-P13-C15-C16 176°", "delta_e_kj_per_mol": 21.0}